Isomers (computed, gas phase, 298.15 K, ±0.011 eV)

C5H10O2S:

isomer: relative enthalpy (eV)
CO[C@@H]1C[C@H]1[S@@](C)=O: 0.000
CO[C@@H]1C[C@H]1[S@](C)=O: 0.010
CO[C@@H]1C[C@@H]1[S@@](C)=O: 0.048
CO[C@@H]1C[C@@H]1[S@](C)=O: 0.097

C17H22N4S2:

C[C@@H](c1ccncc1)[C@@H](c1nc[nH]n1)[C@]12CCCS[C@H]1SCC2: 0.000
C[C@@H](c1ccncc1)[C@@H](c1nc[nH]n1)[C@@]12CCCS[C@@H]1SCC2: 0.046
C[C@@H](c1ccncc1)[C@@H](c1nc[nH]n1)[C@]12CCCS[C@@H]1SCC2: 0.366
C[C@@H](c1ccncc1)[C@H](c1nc[nH]n1)[C@@]12CCCS[C@H]1SCC2: 0.409